# Computed isomers (gas phase, 298.15 K)

## C9H16O3 (±0.5 kcal/mol)

| isomer | enthalpy above the lowest of these (kcal/mol) |
| --- | --- |
| CC(C)(C)[C@@H]1COC(=O)[C@H]1CO | 0.0 |
| CC(C)(C)[C@@H]1C(=O)OC[C@H]1CO | 1.2 |
| CC(C)[C@@H]1COC(=O)[C@H]1CCO | 1.6 |
| CC(C)[C@@H]1C(=O)OC[C@H]1CCO | 2.3 |
| COC[C@@H]1COC(=O)[C@H]1C(C)C | 11.8 |
| C=C[C@@H](CO)OC(=O)CC(C)C | 16.2 |
| C=C[C@@H](CC)OC(=O)CCOC | 27.5 |
| C=C[C@@H](COC)OC(=O)CCC | 28.9 |

## C8H10O4 (±0.2 kcal/mol)

| isomer | enthalpy above the lowest of these (kcal/mol) |
| --- | --- |
| O=C1OC[C@@H]([C@@H]2CO2)[C@@H]1[C@H]1CO1 | 0.0 |
| O=C1OC[C@@H]([C@@H]2CO2)[C@H]1[C@@H]1CO1 | 0.6 |
| O=C1OC[C@@H]([C@@H]2CO2)[C@H]1[C@H]1CO1 | 0.8 |
| O=C1OC[C@@H]([C@H]2CO2)[C@H]1[C@@H]1CO1 | 1.2 |

## C5H8O3S (±0.19 kcal/mol)

| isomer | enthalpy above the lowest of these (kcal/mol) |
| --- | --- |
| CS/C=C\[C@@H](O)C(=O)O | 0.0 |
| CS/C=C/[C@@H](O)C(=O)O | 0.1 |

## C12H17N5O (±0.3 kcal/mol)

| isomer | enthalpy above the lowest of these (kcal/mol) |
| --- | --- |
| C(=N/c1nnno1)/[C@@]12CCCC[C@H]1[C@H]1N[C@H]1CC2 | 0.0 |
| C(=N\c1nnno1)/[C@@]12CCCC[C@@H]1[C@@H]1N[C@H]1CC2 | 38.7 |
| C(=N/c1nnno1)/[C@@]12CCCC[C@@H]1[C@@H]1N[C@H]1CC2 | 41.8 |